Electron affinities of radicals (computed, gas phase, 298.15 K, machine-learned potential, ±0.019 eV)

radical: anion, electron affinity (eV)
CCS[CH]C(N)=O: CCS[CH-]C(N)=O, 1.768
CCSCC([NH])=O: CCSCC([NH-])=O, 3.044
CCS[CH]C=O: CCS[CH-]C=O, 1.936